Enthalpies of homolysis, calculated (isolated molecules, 298.15 K, ±0.5 kcal/mol)

CC(=CN)C1CC1:

| bond | radicals formed | enthalpy of homolysis (kcal/mol) |
| --- | --- | --- |
| C-C | [CH3] (methyl radical) + NC=[C]C1CC1 | 99.0 |
| C-N | [CH]=C(C)C1CC1 + [NH2] (amino radical) | 101.7 |
| C-C | C[C]=CN + [CH]1CC1 | 109.4 |
| C-H | [CH2]C(=CN)C1CC1 + [H] (hydrogen atom) | 84.8 |
| C-H | CC(=[C]N)C1CC1 + [H] (hydrogen atom) | 106.7 |
| N-H | CC(=C[NH])C1CC1 + [H] (hydrogen atom) | 83.9 |
| C-H | CC(=CN)[C]1CC1 + [H] (hydrogen atom) | 92.7 |
| C-H | CC(=CN)C1[CH]C1 + [H] (hydrogen atom) | 108.7 |

C=CC=CC(=O)C(C)=O:

| bond | radicals formed | enthalpy of homolysis (kcal/mol) |
| --- | --- | --- |
| C-C | [CH]=C (vinyl radical) + [CH]=CC(=O)C(C)=O | 117.6 |
| C-C | [CH]=CC=C + CC(=O)[C]=O | 98.0 |
| C-C | C=CC=C[C]=O + C[C]=O (acetyl radical) | 73.4 |
| C-C | C=CC=CC(=O)[C]=O + [CH3] (methyl radical) | 84.4 |
| C-H | [CH]=CC=CC(=O)C(C)=O + [H] (hydrogen atom) | 112.2 |
| C-H | C=[C]C=CC(=O)C(C)=O + [H] (hydrogen atom) | 96.3 |
| C-H | C=C[C]=CC(=O)C(C)=O + [H] (hydrogen atom) | 103.7 |
| C-H | C=CC=[C]C(=O)C(C)=O + [H] (hydrogen atom) | 112.7 |
| C-H | [CH2]C(=O)C(=O)C=CC=C + [H] (hydrogen atom) | 95.2 |